# Computed conformers (gas phase, atoms numbered as in the SMILES, hydrogens last, ±0.4 kJ/mol)

## CO[C@H]1CONC[C@@H]2C[C@H](CN)[C@]21F

conformer: shape | energy above the lowest (kJ/mol)
1: C1-O2-C3-C4 133°; C9-C10-C11-N12 -167°; C10-C11-N12-H30 -168° | 0.0
2: C1-O2-C3-C4 80°; C9-C10-C11-N12 -170°; C10-C11-N12-H30 -54° | 1.8
3: C1-O2-C3-C4 82°; C9-C10-C11-N12 67°; C10-C11-N12-H30 -61° | 4.8
4: C1-O2-C3-C4 81°; C9-C10-C11-N12 -37°; C10-C11-N12-H30 -67° | 4.9
5: C1-O2-C3-C4 81°; C9-C10-C11-N12 67°; C10-C11-N12-H30 -176° | 5.0

## O=C(O)N(C(=O)[C@H]1CN[C@H]2CNC[C@H]2C1)c1cnnnc1

1: O1-C2-O3-H22 0°; O1-C2-N4-C5 -2°; C2-N4-C5-O6 175°; N4-C5-C7-C8 165°; C2-N4-C16-C17 109°; C5 on C7 equatorial; C11 on C10 axial; C13 on C14 equatorial | 0.0
2: O1-C2-O3-H22 0°; O1-C2-N4-C5 -1°; C2-N4-C5-O6 -176°; N4-C5-C7-C8 69°; C2-N4-C16-C17 -111° | 7.8
3: O1-C2-O3-H22 0°; O1-C2-N4-C5 -1°; C2-N4-C5-O6 176°; N4-C5-C7-C8 163°; C2-N4-C16-C17 111° | 8.7
4: O1-C2-O3-H22 0°; O1-C2-N4-C5 1°; C2-N4-C5-O6 -174°; N4-C5-C7-C8 -68°; C2-N4-C16-C17 -88°; hydrogen bond N9-H···O1 2.28 Å | 14.9
5: O1-C2-O3-H22 3°; O1-C2-N4-C5 -172°; C2-N4-C5-O6 -155°; N4-C5-C7-C8 125°; C2-N4-C16-C17 -133° | 16.5

## O=C(O)N(C(=O)[C@H]1CN[C@H]2CNC[C@@H]2C1)c1cnnnc1

1: O1-C2-O3-H22 1°; O1-C2-N4-C5 4°; C2-N4-C5-O6 -149°; N4-C5-C7-C8 50°; C2-N4-C16-C17 -127°; C5 on C7 axial; C11 on C10 equatorial; C13 on C14 equatorial | 0.0
2: O1-C2-O3-H22 -1°; O1-C2-N4-C5 -3°; C2-N4-C5-O6 167°; N4-C5-C7-C8 171°; C2-N4-C16-C17 113°; C5 on C7 axial; C11 on C10 equatorial; C13 on C14 equatorial | 2.7
3: O1-C2-O3-H22 0°; O1-C2-N4-C5 -1°; C2-N4-C5-O6 -172°; N4-C5-C7-C8 71°; C2-N4-C16-C17 76°; C5 on C7 axial; C11 on C10 equatorial; C13 on C14 equatorial | 9.3
4: O1-C2-O3-H22 -1°; O1-C2-N4-C5 175°; C2-N4-C5-O6 -100°; N4-C5-C7-C8 47°; C2-N4-C16-C17 154°; C5 on C7 axial; C11 on C10 equatorial; C13 on C14 equatorial | 16.6

## NC[C@H]1N[C@H]1CCl

1: H8-N1-C2-C3 178°; N1-C2-C3-N4 78°; N4-C5-C6-Cl7 151° | 0.0
2: H8-N1-C2-C3 -62°; N1-C2-C3-N4 -156°; N4-C5-C6-Cl7 157° | 0.1
3: H8-N1-C2-C3 -55°; N1-C2-C3-N4 73°; N4-C5-C6-Cl7 153° | 1.7
4: H8-N1-C2-C3 -65°; N1-C2-C3-N4 78°; N4-C5-C6-Cl7 -87° | 2.6
5: H8-N1-C2-C3 56°; N1-C2-C3-N4 -155°; N4-C5-C6-Cl7 -85° | 7.1

## CC(C)(C=O)CC1CC1

1: C1-C2-C4-O5 -120°; C1-C2-C6-C7 179°; C2-C6-C7-C8 -163° | 0.0
2: C1-C2-C4-O5 121°; C1-C2-C6-C7 62°; C2-C6-C7-C8 -159° | 2.2

## NCC(=C=O)c1ccc(Cl)cc1

1: H13-N1-C2-C3 -62°; N1-C2-C3-C4 114°; C2-C3-C6-C7 165° | 0.0
2: H13-N1-C2-C3 61°; N1-C2-C3-C4 -111°; C2-C3-C6-C7 168° | 1.7
3: H13-N1-C2-C3 -54°; N1-C2-C3-C4 -105°; C2-C3-C6-C7 9° | 6.0